**Isomers, calculated (isolated molecules, 298.15 K)**

C15H22N2OS (±1.2 kJ/mol):

| isomer | enthalpy above the lowest of these (kJ/mol) |
| --- | --- |
| O[C@H](c1cc[nH]c1)[C@H]1[C@H]2CCCN[C@]23CCSC[C@H]13 | 0 |
| O[C@H](c1cc[nH]c1)[C@@H]1[C@@H]2CCCN[C@]23CCSC[C@H]13 | 65 |
| O[C@H](c1cc[nH]c1)[C@H]1[C@@H]2CCCN[C@]23CCSC[C@@H]13 | 150 |
| O[C@H](c1cc[nH]c1)[C@@H]1[C@H]2CCCN[C@@]23CCSC[C@H]13 | 152 |

C6H8N2O3 (±0.9 kJ/mol):

| isomer | enthalpy above the lowest of these (kJ/mol) |
| --- | --- |
| COC/C=N\OC(=O)CC#N | 0 |
| COC/C=N/OC(=O)CC#N | 1 |

C5H7FN2O (±0.8 kJ/mol):

| isomer | enthalpy above the lowest of these (kJ/mol) |
| --- | --- |
| CC(=O)N/N=C/C=C\F | 0 |
| CC(=O)N/N=C/C=C/F | 3 |
| CC(=O)N/N=C\C=C/F | 11 |
| CC(=O)N/N=C\C=C\F | 11 |

C7H6N6O (±3 kJ/mol):

| isomer | enthalpy above the lowest of these (kJ/mol) |
| --- | --- |
| O=C(Nc1cncnc1)n1cnnc1 | 0 |
| O=C(Nc1nccnn1)c1cnc[nH]1 | 9 |
| O=C(Nc1ccnnc1)c1ncn[nH]1 | 17 |
| O=C(Nc1ccncc1)n1cnnn1 | 35 |